# Conformers of C(#Cn1cc2ccncc2n1)[C@H]1CCCN1, computed (isolated molecules, atoms numbered as in the SMILES, hydrogens last, machine-learned potential, ±0.1 kcal/mol)

conformer: shape, ΔE (kcal/mol)
1: differs in other angles, 0.00
2: differs in other angles, 0.98